# Heats of reaction, computed (gas phase, 298.15 K, ±0.7 kcal/mol)

{"reaction": "OCCNCCc1ccccc1 + ClCl → OC(Cl)CNCCc1ccccc1 + Cl", "type": "chlorination of a saturated carbon", "reaction_enthalpy_kcal_per_mol": -34.4}
{"reaction": "OCCNCCc1ccccc1 + ClCl → OCCNCC(Cl)c1ccccc1 + Cl", "type": "chlorination of a saturated carbon", "reaction_enthalpy_kcal_per_mol": -29.9}
{"reaction": "CC(=O)c1cocc1O + ClCl → O=C(CCl)c1cocc1O + Cl", "type": "chlorination of a saturated carbon", "reaction_enthalpy_kcal_per_mol": -23.6}
{"reaction": "CC(=O)c1cocc1O + C → CC + O=Cc1cocc1O", "type": "exchange of groups with methane", "reaction_enthalpy_kcal_per_mol": 10.6}